Calculated conformers of CC(=O)Oc1ccc(-c2ccc(Cl)cc2)cc1 (isolated molecules, atoms numbered as in the SMILES, hydrogens last, ±0.4 kJ/mol)

conformer: shape, ΔE (kJ/mol)
1: C1-C2-O4-C5 178°; C2-O4-C5-C6 -128°; C7-C8-C9-C10 -39°, 0.0
2: C1-C2-O4-C5 3°; C2-O4-C5-C6 -96°; C7-C8-C9-C10 -38°, 16.4